Bonds broken and formed, calculated (gas phase, 298.15 K, bond dissociation enthalpies in kcal/mol, ±0.6 kcal/mol):

CC(=O)c1cnc(-c2ccccc2)cn1 + F -> Fc1ccccc1 + CC(=O)c1cnccn1
Broken: C-C in CC(=O)c1cnc(-c2ccccc2)cn1 115.1, F-H in F 136.3
Formed: C-F in Fc1ccccc1 126.6, C-H in CC(=O)c1cnccn1 107.8
ΔH = 251.4 - 234.4 = 17.0 kcal/mol

CC(=O)c1cnc(C(C)=O)cn1 + Br -> CC(=O)c1cnc(Br)cn1 + CC=O
Broken: C-C in CC(=O)c1cnc(C(C)=O)cn1 93.2, Br-H in Br 87.2
Formed: C-Br in CC(=O)c1cnc(Br)cn1 77.1, C-H in CC=O 89.1
ΔH = 180.4 - 166.2 = 14.2 kcal/mol

CC(=O)c1cnc(CN)cn1 + CCl -> C + CC(=O)c1cnc(CN)c(Cl)n1
Broken: H-C in CC(=O)c1cnc(CN)cn1 107.2, C-Cl in CCl 83.6
Formed: H-C in C 104.7, C-Cl in CC(=O)c1cnc(CN)c(Cl)n1 92.3
ΔH = 190.8 - 197.0 = -6.2 kcal/mol

CC(=O)c1cnc(O)cn1 + Br -> CBr + O=Cc1cnc(O)cn1
Broken: C-C in CC(=O)c1cnc(O)cn1 88.4, Br-H in Br 87.2
Formed: C-Br in CBr 70.2, C-H in O=Cc1cnc(O)cn1 93.0
ΔH = 175.6 - 163.2 = 12.4 kcal/mol

CC(=O)c1cnc(S(C)(=O)=O)cn1 + OO -> CC(=O)c1cnc(O)cn1 + CS(=O)(=O)O
Broken: C-S in CC(=O)c1cnc(S(C)(=O)=O)cn1 74.5, O-O in OO 50.1
Formed: C-O in CC(=O)c1cnc(O)cn1 115.3, S-O in CS(=O)(=O)O 90.4
ΔH = 124.6 - 205.7 = -81.1 kcal/mol

CC(=O)c1cnccn1 + F -> CC(=O)c1cncc(F)n1 + [H][H]
Broken: C-H in CC(=O)c1cnccn1 107.9, F-H in F 136.3
Formed: C-F in CC(=O)c1cncc(F)n1 124.9, H-H in [H][H] 104.1
ΔH = 244.2 - 229.0 = 15.2 kcal/mol